## Geometry and vibrations (calculated, isolated molecules, Å, at the energy minimum)

### O=C/C=C\[C@@H](O)C(=O)O, C5H6O4

Harmonic vibrations (cm^-1): 94, 128, 148, 212, 236, 324, 352, 418, 430, 479, 531, 662, 689, 774, 821, 866, 924, 967, 1014, 1027, 1078, 1140, 1236, 1237, 1296, 1328, 1416, 1424, 1445, 1456, 1650, 1722, 1831, 3008, 3041, 3176, 3195, 3440, 3691
Zero-point energy: 69.9 kcal/mol
Entropy at 298.15 K (vibrations below 60 cm^-1 counted as 60): 376.8 J/(mol K)
Rotational constants (GHz): 2.618, 1.304, 1.003

15
O=C/C=C\[C@@H](O)C(=O)O C5H6O4
O 1.9554 0.6476 -1.9552
C -0.4687 -0.0444 1.6540
H 0.5708 -1.6218 -0.5478
H -0.9505 -0.0118 -1.0598
O -0.2763 1.8972 -1.3874
H -0.4374 0.2588 2.6917
H 0.5409 2.0493 -1.8851
C -0.0570 0.8125 0.7057
C -0.1181 0.6432 -0.7877
H 0.3248 1.7804 1.0063
C -1.0510 -1.3572 1.3795
C 1.1737 -0.0024 -1.3119
H -1.7083 -1.7707 2.1562
O 1.3589 -1.2777 -1.0191
O -0.8571 -2.0029 0.3608

### O=C/C=C/[C@@H](O)C(F)F, C5H6F2O2

Harmonic vibrations (cm^-1): 57, 78, 133, 150, 188, 250, 320, 336, 362, 453, 468, 564, 583, 698, 826, 980, 1013, 1022, 1091, 1122, 1132, 1153, 1183, 1215, 1283, 1306, 1325, 1382, 1417, 1426, 1440, 1700, 1756, 2923, 3009, 3116, 3165, 3215, 3840
Zero-point energy: 68.2 kcal/mol
Entropy at 298.15 K (vibrations below 60 cm^-1 counted as 60): 400.4 J/(mol K)
Rotational constants (GHz): 3.819, 0.700, 0.615

15
O=C/C=C/[C@@H](O)C(F)F C5H6F2O2
F 2.7769 -1.0674 -1.0172
C 1.4182 -1.0009 -0.9954
H 1.0378 -1.9206 -0.5542
H 1.4363 1.0975 -0.7665
C -2.6807 0.5336 0.7949
H -0.7840 0.3334 1.8873
H 2.4537 0.1333 1.0486
C 1.0070 0.2441 -0.2274
F 0.9969 -0.9116 -2.2793
C -1.2209 0.4013 0.9014
O -3.4280 0.5650 1.7456
C -0.4795 0.3758 -0.2090
O 1.4949 0.1615 1.0879
H -0.9572 0.4506 -1.1796
H -3.0715 0.6044 -0.2370

### O=C/C=C\[C@@H](O)C(F)F, C5H6F2O2

Harmonic vibrations (cm^-1): 54, 88, 136, 177, 210, 249, 292, 401, 428, 503, 567, 609, 704, 747, 818, 927, 968, 1004, 1032, 1070, 1104, 1139, 1179, 1239, 1266, 1341, 1374, 1404, 1430, 1452, 1478, 1659, 1736, 2982, 3020, 3129, 3175, 3193, 3725
Zero-point energy: 68.6 kcal/mol
Entropy at 298.15 K (vibrations below 60 cm^-1 counted as 60): 390.8 J/(mol K)
Rotational constants (GHz): 3.236, 0.958, 0.878

15
O=C/C=C\[C@@H](O)C(F)F C5H6F2O2
H -2.1432 0.9371 1.4252
C -1.1223 0.7566 1.1157
C 0.4818 -0.2932 -0.5351
C 0.3689 -1.0357 -1.8472
F -0.3877 -2.1501 -1.7042
O 1.2570 -1.1105 0.3077
H -0.4407 2.1626 2.6388
C -0.8866 0.0167 0.0215
H 1.3396 -1.3266 -2.2413
H 1.5050 -0.5424 1.0487
H 0.9998 0.6482 -0.7496
C -0.0830 1.4035 1.9271
F -0.2617 -0.2405 -2.7535
H -1.7360 -0.3889 -0.5132
O 1.1092 1.1631 1.8595

### O=C/C=C/[C@@H](O)CC(=O)O, C6H8O4

Harmonic vibrations (cm^-1): 48, 65, 74, 88, 188, 197, 209, 278, 350, 359, 490, 552, 557, 598, 648, 679, 766, 820, 896, 907, 953, 1011, 1026, 1030, 1076, 1157, 1182, 1235, 1243, 1288, 1314, 1321, 1375, 1417, 1430, 1452, 1458, 1689, 1755, 1799, 2955, 2988, 3060, 3111, 3164, 3207, 3766, 3780
Zero-point energy: 87.2 kcal/mol
Entropy at 298.15 K (vibrations below 60 cm^-1 counted as 60): 427.8 J/(mol K)
Rotational constants (GHz): 3.708, 0.528, 0.477

18
O=C/C=C/[C@@H](O)CC(=O)O C6H8O4
C 0.5935 -0.0614 1.1242
C -0.2728 -0.5740 0.0240
H -0.9000 0.8733 2.2748
O -1.6176 -1.1899 -2.3635
C 0.1504 0.6421 2.1685
H 0.0986 1.0709 -1.3168
H 1.2617 -0.2344 -1.4854
O 2.2805 0.9135 3.1979
H 0.6317 1.6933 4.0318
O -0.0411 -0.2640 -3.6500
C 0.2074 -0.0154 -1.3149
C 1.0859 1.1179 3.2087
C -0.5911 -0.5618 -2.4637
H 1.6542 -0.2771 1.0546
H -0.6266 -0.6269 -4.3273
O -1.6123 -0.2179 0.2746
H -0.1717 -1.6665 -0.0074
H -2.1308 -0.6218 -0.4301

### O=C/C=C\[C@@H](O)CC(=O)O, C6H8O4

Harmonic vibrations (cm^-1): 46, 66, 101, 113, 185, 198, 247, 349, 378, 422, 472, 490, 549, 560, 643, 680, 740, 824, 899, 905, 952, 1011, 1024, 1054, 1072, 1117, 1175, 1211, 1243, 1283, 1302, 1366, 1392, 1418, 1434, 1454, 1465, 1666, 1744, 1796, 2956, 3050, 3064, 3129, 3166, 3187, 3766, 3782
Zero-point energy: 87.4 kcal/mol
Entropy at 298.15 K (vibrations below 60 cm^-1 counted as 60): 419.0 J/(mol K)
Rotational constants (GHz): 2.108, 0.840, 0.682

18
O=C/C=C\[C@@H](O)CC(=O)O C6H8O4
C 0.5564 -0.3938 -0.8011
H 0.7694 0.1857 -1.7017
H 1.3716 -0.2372 -0.0973
C 0.5284 -1.8449 -1.1857
O -1.8332 -0.0963 -1.1265
H -1.8873 -1.0382 -1.3213
H -0.2689 3.1132 1.4160
C -0.2090 2.0424 1.2718
O -0.4561 -2.5443 -1.2164
H 1.6318 -3.2303 -1.7648
O 1.7453 -2.3039 -1.5164
O 0.7190 0.1007 2.2921
C -0.7343 1.4983 0.1641
C -0.7746 0.0468 -0.1958
H -0.9584 -0.5532 0.6981
C 0.4101 1.2738 2.3617
H -1.1981 2.1463 -0.5705
H 0.5879 1.8349 3.2935

### O=C/C=C\[C@@H](O)CF, C5H7FO2

Harmonic vibrations (cm^-1): 83, 111, 119, 186, 222, 277, 371, 396, 454, 468, 539, 732, 822, 915, 949, 1009, 1022, 1044, 1066, 1115, 1134, 1221, 1272, 1278, 1345, 1374, 1421, 1432, 1458, 1502, 1669, 1747, 2959, 3052, 3075, 3152, 3168, 3187, 3825
Zero-point energy: 73.2 kcal/mol
Entropy at 298.15 K (vibrations below 60 cm^-1 counted as 60): 377.8 J/(mol K)
Rotational constants (GHz): 3.214, 1.370, 1.076

15
O=C/C=C\[C@@H](O)CF C5H7FO2
H -3.0663 -0.8988 1.0811
F 2.3007 -1.1556 -1.0763
H 2.1334 -0.1331 0.6441
H 0.0658 1.9635 0.6286
C -1.4060 0.5185 0.9861
O -1.5234 -1.6686 0.0541
H -0.1606 -0.2889 -1.3487
H 0.9844 -1.4957 0.4153
C 1.4895 -0.6591 -0.0597
H 1.7798 0.8715 -2.0054
C 0.4898 0.2907 -0.6897
C -2.0440 -0.7743 0.6890
O 1.1683 1.3082 -1.4064
C -0.3105 0.9817 0.3670
H -1.9009 1.1402 1.7208